Reaction thermochemistry, computed (isolated molecules, 298.15 K, machine-learned potential, ±0.04 eV)

reaction	type	ΔH (eV)
CC(=O)NCNC(=O)NCCc1ccccc1 + O (water) → CC(=O)O (acetic acid) + NCNC(=O)NCCc1ccccc1	hydrolysis of the C(=O)-N bond	0.308
CC(=O)NCNC(=O)NCCc1ccccc1 + ClCl (chlorine) → CC(=O)NCNC(=O)NCCc1cccc(Cl)c1 + Cl (hydrogen chloride)	chlorination of the aromatic ring	-1.280
COC(=O)c1cccc(CO)n1 → COC(=O)c1cccc(C=O)n1 + [H][H] (hydrogen)	loss of hydrogen from the alcohol	0.783
COC(=O)c1cccc(CO)n1 + ClCl (chlorine) → COC(=O)c1cccc(C(O)Cl)n1 + Cl (hydrogen chloride)	chlorination of a saturated carbon	-1.443
C=Cc1cccc(C(=O)OCF)c1 + [H][H] (hydrogen) → CCc1cccc(C(=O)OCF)c1	hydrogenation of the C=C bond	-1.236
C=Cc1cccc(C(=O)OCF)c1 + O[N+](=O)[O-] (nitric acid) → C=Cc1cc(C(=O)OCF)cc([N+](=O)[O-])c1 + O (water)	nitration of the aromatic ring with nitric acid	-1.262
COCC(CO)Cc1ccc(Cl)cc1 + ClCl (chlorine) → COC(Cl)C(CO)Cc1ccc(Cl)cc1 + Cl (hydrogen chloride)	chlorination of a saturated carbon	-1.522
COCC(CO)Cc1ccc(Cl)cc1 + ClCl (chlorine) → COCC(CO)Cc1ccc(Cl)cc1Cl + Cl (hydrogen chloride)	chlorination of the aromatic ring	-1.354
CN(C)C1CCC(=O)C(c2ccccc2)C1 + O[N+](=O)[O-] (nitric acid) → CN(C)C1CCC(=O)C(c2cccc([N+](=O)[O-])c2)C1 + O (water)	nitration of the aromatic ring with nitric acid	-1.352
CN(C)C1CCC(=O)C(c2ccccc2)C1 + CO (methanol) → COC1(O)CCC(N(C)C)CC1c1ccccc1	addition of methanol to the carbonyl group	-0.496
CC#Cc1ccnc(O)c1 + ClCl (chlorine) → CC#Cc1ccnc(O)c1Cl + Cl (hydrogen chloride)	chlorination of the aromatic ring	-1.142
CC#Cc1ccnc(O)c1 + ClCl (chlorine) → CC#Cc1cc(O)nc(Cl)c1 + Cl (hydrogen chloride)	chlorination of the aromatic ring	-1.310